Electron affinities of radicals (calculated, isolated molecules, 298.15 K, ±0.5 kcal/mol):

radical: anion, electron affinity (kcal/mol)
- CN(C)C1[CH]C(=O)N(C(N)=O)C1: CN(C)C1[CH-]C(=O)N(C(N)=O)C1, 55.3
- CN(C)C1CC(=O)N(C([NH])=O)C1: CN(C)C1CC(=O)N(C([NH-])=O)C1, 69.9
- COC[N]C(=O)O: COC[N-]C(=O)O, 70.0
- COCNC([O])=O: COCNC(=O)[O-], 82.1